## Bond dissociation enthalpies, computed (gas phase, 298.15 K, ±3 kJ/mol)

### CSCC(C)(C)c1cccc(O)c1

bond: radicals formed | bond dissociation enthalpy (kJ/mol)
C-S: [CH3] + CC(C)(C[S])c1cccc(O)c1 | 309
C-S: C[S] + [CH2]C(C)(C)c1cccc(O)c1 | 313
C-C: [CH2]SC + C[C](C)c1cccc(O)c1 | 288
C-C: CSC[C](C)c1cccc(O)c1 + [CH3] | 314
C-C: CSC[C](C)C + Oc1c[c]ccc1 | 409
C-O: CSCC(C)(C)c1c[c]ccc1 + [OH] | 466
C-H: [CH2]SCC(C)(C)c1cccc(O)c1 + [H] | 395
C-H: CS[CH]C(C)(C)c1cccc(O)c1 + [H] | 395
C-H: [CH2]C(C)(CSC)c1cccc(O)c1 + [H] | 428
C-H: CSCC(C)(C)c1[c]ccc(O)c1 + [H] | 469
C-H: CSCC(C)(C)c1c[c]cc(O)c1 + [H] | 471
C-H: CSCC(C)(C)c1cc[c]c(O)c1 + [H] | 476
O-H: CSCC(C)(C)c1cccc([O])c1 + [H] | 367
C-H: CSCC(C)(C)c1[c]c(O)ccc1 + [H] | 470

### CSCC(C)c1ncccc1NCCc1cc(C(F)F)ncn1

C-S: [CH3] + CC(C[S])c1ncccc1NCCc1cc(C(F)F)ncn1 | 305
C-S: C[S] + [CH2]C(C)c1ncccc1NCCc1cc(C(F)F)ncn1 | 310
C-C: [CH2]SC + C[CH]c1ncccc1NCCc1cc(C(F)F)ncn1 | 296
C-C: CSC[CH]c1ncccc1NCCc1cc(C(F)F)ncn1 + [CH3] | 321
C-C: C[CH]CSC + FC(F)c1cc(CCNc2[c]nccc2)ncn1 | 402
C-N: CSCC(C)c1[c]cccn1 + [NH]CCc1cc(C(F)F)ncn1 | 422
C-N: CSCC(C)c1ncccc1[NH] + [CH2]Cc1cc(C(F)F)ncn1 | 308
C-C: [CH2]Nc1cccnc1C(C)CSC + [CH2]c1cc(C(F)F)ncn1 | 298
C-C: [CH2]CNc1cccnc1C(C)CSC + FC(F)c1c[c]ncn1 | 430
C-C: CSCC(C)c1ncccc1NCCc1c[c]ncn1 + F[CH]F | 418
C-F: CSCC(C)c1ncccc1NCCc1cc([CH]F)ncn1 + [F] | 446
C-H: [CH2]SCC(C)c1ncccc1NCCc1cc(C(F)F)ncn1 + [H] | 388
C-H: CS[CH]C(C)c1ncccc1NCCc1cc(C(F)F)ncn1 + [H] | 376
C-H: CSC[C](C)c1ncccc1NCCc1cc(C(F)F)ncn1 + [H] | 369
C-H: [CH2]C(CSC)c1ncccc1NCCc1cc(C(F)F)ncn1 + [H] | 426
C-H: CSCC(C)c1n[c]ccc1NCCc1cc(C(F)F)ncn1 + [H] | 453
C-H: CSCC(C)c1nc[c]cc1NCCc1cc(C(F)F)ncn1 + [H] | 472
C-H: CSCC(C)c1ncc[c]c1NCCc1cc(C(F)F)ncn1 + [H] | 467
N-H: CSCC(C)c1ncccc1[N]CCc1cc(C(F)F)ncn1 + [H] | 367
C-H: CSCC(C)c1ncccc1N[CH]Cc1cc(C(F)F)ncn1 + [H] | 373
C-H: CSCC(C)c1ncccc1NC[CH]c1cc(C(F)F)ncn1 + [H] | 380
C-H: CSCC(C)c1ncccc1NCCc1[c]c(C(F)F)ncn1 + [H] | 483
C-H: CSCC(C)c1ncccc1NCCc1cc([C](F)F)ncn1 + [H] | 396
C-H: CSCC(C)c1ncccc1NCCc1cc(C(F)F)n[c]n1 + [H] | 456